## Computed heats of reaction (isolated molecules, 298.15 K, ±3 kJ/mol)

| reaction | heat of reaction (kJ/mol) | ΔG (kJ/mol) | log10 K |
| --- | --- | --- | --- |
| OB(O)c1cccc2ccccc12 (1-dihydroxyborylnaphthalene) + O[N+](=O)[O-] (nitric acid) ⇌ O=[N+]([O-])c1cccc2c(B(O)O)cccc12 + O (water) | -112.4 | -106.5 | 18.7 |
| OB(O)c1cccc2ccccc12 (1-dihydroxyborylnaphthalene) + ClCl (chlorine) ⇌ OB(O)c1cccc2cccc(Cl)c12 + Cl (hydrogen chloride) | -111.2 | -108.7 | 19.0 |
| COc1nc(Br)cc(N(C)C)n1 + ClCl (chlorine) ⇌ CN(C)c1cc(Br)nc(OCCl)n1 + Cl (hydrogen chloride) | -121.8 | -118.4 | 20.7 |
| COc1nc(Br)cc(N(C)C)n1 + ClCl (chlorine) ⇌ COc1nc(Br)cc(N(C)CCl)n1 + Cl (hydrogen chloride) | -131.1 | -123.7 | 21.7 |
| CN1CCN(S(C)(=O)=O)CC1 + ClCl (chlorine) ⇌ CN1CCN(S(C)(=O)=O)CC1Cl + Cl (hydrogen chloride) | -141.8 | -140.0 | 24.5 |
| CN1CCN(S(C)(=O)=O)CC1 + ClCl (chlorine) ⇌ CS(=O)(=O)N1CCN(CCl)CC1 + Cl (hydrogen chloride) | -138.6 | -136.2 | 23.9 |
| FC1C=CCOO1 + ClCl (chlorine) ⇌ FC1C=CC(Cl)OO1 + Cl (hydrogen chloride) | -115.2 | -113.3 | 19.9 |
| FC1C=CCOO1 + ClCl (chlorine) ⇌ FC1(Cl)C=CCOO1 + Cl (hydrogen chloride) | -121.0 | -118.0 | 20.7 |